# Calculated bond lengths and angles (isolated molecules, atoms numbered as in the SMILES, hydrogens last)

## C#CC/C(=C\C=C)C(=O)[Si](C)(C)C

{"bond": "C1#C2", "length_angstrom": 1.205}
{"bond": "C2-C3", "length_angstrom": 1.462}
{"bond": "C3-C4", "length_angstrom": 1.512}
{"bond": "C4=C5", "length_angstrom": 1.348}
{"bond": "C5-C6", "length_angstrom": 1.449}
{"bond": "C6=C7", "length_angstrom": 1.340}
{"bond": "C4-C8", "length_angstrom": 1.487}
{"bond": "C8=O9", "length_angstrom": 1.229}
{"bond": "C8-Si10", "length_angstrom": 1.935}
{"bond": "Si10-C11", "length_angstrom": 1.870}
{"bond": "Si10-C12", "length_angstrom": 1.870}
{"bond": "Si10-C13", "length_angstrom": 1.857}

{"angle": "C1-C2-C3", "value_degrees": 178.9}
{"angle": "C2-C3-C4", "value_degrees": 112.6}
{"angle": "C3-C4-C5", "value_degrees": 123.3}
{"angle": "C3-C4-C8", "value_degrees": 117.1}
{"angle": "C5-C4-C8", "value_degrees": 119.6}
{"angle": "C4-C5-C6", "value_degrees": 125.6}
{"angle": "C5-C6-C7", "value_degrees": 122.2}
{"angle": "C4-C8-O9", "value_degrees": 119.3}
{"angle": "C4-C8-Si10", "value_degrees": 124.6}
{"angle": "O9-C8-Si10", "value_degrees": 116.1}
{"angle": "C8-Si10-C11", "value_degrees": 110.6}
{"angle": "C8-Si10-C12", "value_degrees": 110.3}
{"angle": "C8-Si10-C13", "value_degrees": 104.8}
{"angle": "C11-Si10-C12", "value_degrees": 111.0}

## C[C@H]([C@H]1CCCCS1)[C@@H](B(O)O)C(=O)c1nnon1

{"bond": "C1-C2", "length_angstrom": 1.530}
{"bond": "C2-C3", "length_angstrom": 1.536}
{"bond": "C3-C4", "length_angstrom": 1.530}
{"bond": "C4-C5", "length_angstrom": 1.526}
{"bond": "C5-C6", "length_angstrom": 1.526}
{"bond": "C6-C7", "length_angstrom": 1.521}
{"bond": "C7-S8", "length_angstrom": 1.808}
{"bond": "C2-C9", "length_angstrom": 1.544}
{"bond": "C9-B10", "length_angstrom": 1.613}
{"bond": "B10-O11", "length_angstrom": 1.361}
{"bond": "B10-O12", "length_angstrom": 1.366}
{"bond": "C9-C13", "length_angstrom": 1.497}
{"bond": "C13=O14", "length_angstrom": 1.214}
{"bond": "C13-C15", "length_angstrom": 1.492}
{"bond": "C15:N16", "length_angstrom": 1.385}
{"bond": "N16:N17", "length_angstrom": 1.246}
{"bond": "N17:O18", "length_angstrom": 1.419}
{"bond": "O18:N19", "length_angstrom": 1.340}
{"bond": "S8-C3", "length_angstrom": 1.817}
{"bond": "N19:C15", "length_angstrom": 1.301}

{"angle": "C1-C2-C3", "value_degrees": 110.8}
{"angle": "C1-C2-C9", "value_degrees": 110.0}
{"angle": "C3-C2-C9", "value_degrees": 110.5}
{"angle": "C2-C3-C4", "value_degrees": 114.7}
{"angle": "C2-C3-S8", "value_degrees": 111.9}
{"angle": "C4-C3-S8", "value_degrees": 109.5}
{"angle": "C3-C4-C5", "value_degrees": 113.5}
{"angle": "C4-C5-C6", "value_degrees": 112.5}
{"angle": "C5-C6-C7", "value_degrees": 112.4}
{"angle": "C6-C7-S8", "value_degrees": 112.5}
{"angle": "C7-S8-C3", "value_degrees": 99.2}
{"angle": "C2-C9-B10", "value_degrees": 115.5}
{"angle": "C2-C9-C13", "value_degrees": 109.5}
{"angle": "B10-C9-C13", "value_degrees": 104.0}